Computed bond dissociation enthalpies (isolated molecules, 298.15 K, ±0.02 eV)

**CSC(C)CBr**

bond	radicals formed	bond dissociation enthalpy (eV)
C-H	[CH2]C(CBr)SC + hydrogen atom ([H])	4.411
C-H	CSC(C)[CH]Br + hydrogen atom ([H])	4.284
C-H	[CH2]SC(C)CBr + hydrogen atom ([H])	4.058
C-H	CS[C](C)CBr + hydrogen atom ([H])	3.805
C-C	C[CH]SC + [CH2]Br	3.607
C-C	CS[CH]CBr + methyl radical ([CH3])	3.460
C-S	methyl radical ([CH3]) + CC([S])CBr	3.224
C-Br	[CH2]C(C)SC + bromine atom ([Br])	3.068
C-S	C[S] + C[CH]CBr	2.992

**CSC(C)CC(=O)O**

bond	radicals formed	bond dissociation enthalpy (eV)
O-H	CSC(C)CC([O])=O + hydrogen atom ([H])	4.764
C-O	CSC(C)C[C]=O + hydroxyl radical ([OH])	4.733
C-H	[CH2]C(CC(=O)O)SC + hydrogen atom ([H])	4.404
C-H	[CH2]SC(C)CC(=O)O + hydrogen atom ([H])	4.082
C-H	CSC(C)[CH]C(=O)O + hydrogen atom ([H])	3.993
C-H	CS[C](C)CC(=O)O + hydrogen atom ([H])	3.985
C-C	[CH2]C(C)SC + O=[C]O	3.978
C-C	CS[CH]CC(=O)O + methyl radical ([CH3])	3.593
C-C	C[CH]SC + [CH2]C(=O)O	3.408
C-S	methyl radical ([CH3]) + CC([S])CC(=O)O	3.208
C-S	C[S] + C[CH]CC(=O)O	3.108

**CSC(C)CC(C)C**

bond	radicals formed	bond dissociation enthalpy (eV)
C-H	[CH2]C(C)CC(C)SC + hydrogen atom ([H])	4.412
C-H	[CH2]C(CC(C)C)SC + hydrogen atom ([H])	4.360
C-H	CSC(C)[CH]C(C)C + hydrogen atom ([H])	4.244
C-H	CSC(C)C[C](C)C + hydrogen atom ([H])	4.189
C-H	[CH2]SC(C)CC(C)C + hydrogen atom ([H])	4.042
C-H	CS[C](C)CC(C)C + hydrogen atom ([H])	3.981
C-C	C[CH]CC(C)SC + methyl radical ([CH3])	3.827
C-C	[CH2]C(C)SC + isopropyl radical (C[CH]C)	3.747
C-C	CS[CH]CC(C)C + methyl radical ([CH3])	3.567
C-C	C[CH]SC + [CH2]C(C)C	3.552
C-S	methyl radical ([CH3]) + CC(C)CC(C)[S]	3.189
C-S	C[S] + C[CH]CC(C)C	3.104